Computed bond dissociation enthalpies (isolated molecules, 298.15 K, ±0.4 kcal/mol):

N=C=NCC(F)(F)F:

| bond | radicals formed | bond dissociation enthalpy (kcal/mol) |
| --- | --- | --- |
| C-F | N=C=NC[C](F)F + [F] (fluorine atom) | 127.0 |
| C-H | N=C=N[CH]C(F)(F)F + [H] (hydrogen atom) | 93.5 |
| C-C | [CH2]N=C=N + F[C](F)F | 91.0 |
| N-H | [N]=C=NCC(F)(F)F + [H] (hydrogen atom) | 91.0 |
| C-N | [N]=C=N + [CH2]C(F)(F)F | 74.5 |

N=C=NCC(F)F:

| bond | radicals formed | bond dissociation enthalpy (kcal/mol) |
| --- | --- | --- |
| C-F | N=C=NC[CH]F + [F] (fluorine atom) | 121.1 |
| C-H | N=C=NC[C](F)F + [H] (hydrogen atom) | 102.5 |
| C-H | N=C=N[CH]C(F)F + [H] (hydrogen atom) | 93.5 |
| N-H | [N]=C=NCC(F)F + [H] (hydrogen atom) | 90.7 |
| C-C | [CH2]N=C=N + F[CH]F | 87.4 |
| C-N | [N]=C=N + [CH2]C(F)F | 75.4 |

N=C=NCC(N)=O:

| bond | radicals formed | bond dissociation enthalpy (kcal/mol) |
| --- | --- | --- |
| N-H | [NH]C(=O)CN=C=N + [H] (hydrogen atom) | 113.7 |
| C-N | N=C=NC[C]=O + [NH2] (amino radical) | 100.1 |
| N-H | [N]=C=NCC(N)=O + [H] (hydrogen atom) | 89.6 |
| C-H | N=C=N[CH]C(N)=O + [H] (hydrogen atom) | 87.4 |
| C-C | [CH2]N=C=N + N[C]=O | 80.7 |
| C-N | [N]=C=N + [CH2]C(N)=O | 71.8 |

N=C=NCC1CO1:

| bond | radicals formed | bond dissociation enthalpy (kcal/mol) |
| --- | --- | --- |
| C-H | N=C=NCC1[CH]O1 + [H] (hydrogen atom) | 104.4 |
| C-H | N=C=NC[C]1CO1 + [H] (hydrogen atom) | 103.1 |
| C-H | N=C=N[CH]C1CO1 + [H] (hydrogen atom) | 90.7 |
| N-H | [N]=C=NCC1CO1 + [H] (hydrogen atom) | 90.4 |
| C-C | [CH2]N=C=N + [CH]1CO1 | 89.4 |
| C-N | [N]=C=N + [CH2]C1CO1 | 72.6 |

N=C=NCC=O:

| bond | radicals formed | bond dissociation enthalpy (kcal/mol) |
| --- | --- | --- |
| N-H | [N]=C=NCC=O + [H] (hydrogen atom) | 91.4 |
| C-H | N=C=NC[C]=O + [H] (hydrogen atom) | 89.6 |
| C-H | N=C=N[CH]C=O + [H] (hydrogen atom) | 81.3 |
| C-C | [CH2]N=C=N + [CH]=O (formyl radical) | 75.9 |
| C-N | [N]=C=N + [CH2]C=O | 67.0 |

N=C=NCCC(=O)O:

| bond | radicals formed | bond dissociation enthalpy (kcal/mol) |
| --- | --- | --- |
| O-H | N=C=NCCC([O])=O + [H] (hydrogen atom) | 110.5 |
| C-O | N=C=NCC[C]=O + [OH] (hydroxyl radical) | 110.0 |
| C-H | N=C=NC[CH]C(=O)O + [H] (hydrogen atom) | 96.7 |
| C-C | [CH2]CN=C=N + O=[C]O | 94.7 |
| C-H | N=C=N[CH]CC(=O)O + [H] (hydrogen atom) | 93.8 |
| N-H | [N]=C=NCCC(=O)O + [H] (hydrogen atom) | 90.0 |
| C-C | [CH2]N=C=N + [CH2]C(=O)O | 80.1 |
| C-N | [N]=C=N + [CH2]CC(=O)O | 75.5 |